Calculated conformers (gas phase, atoms numbered as in the SMILES, hydrogens last, ±0.1 kcal/mol):

**COc1ncc(CC(=O)[C@@H]2COCc3csnc32)s1**

| conformer | shape | ΔE (kcal/mol) |
| --- | --- | --- |
| 1 | C1-O2-C3-N4 -1°; C5-C6-C7-C8 -37°; C6-C7-C8-O9 109°; C7-C8-C10-C11 137° | 0.00 |
| 2 | C1-O2-C3-N4 0°; C5-C6-C7-C8 -107°; C6-C7-C8-O9 -133°; C7-C8-C10-C11 -167° | 1.23 |
| 3 | C1-O2-C3-N4 -2°; C5-C6-C7-C8 -75°; C6-C7-C8-O9 117°; C7-C8-C10-C11 100° | 1.39 |
| 4 | C1-O2-C3-N4 0°; C5-C6-C7-C8 -110°; C6-C7-C8-O9 31°; C7-C8-C10-C11 -159° | 2.65 |

**C=C(Oc1ccc(N)[nH]1)c1cccc(C)c1**

| conformer | shape | ΔE (kcal/mol) |
| --- | --- | --- |
| 1 | C1-C2-O3-C4 3°; C2-O3-C4-C5 -102°; C6-C7-N8-H21 48°; C1-C2-C10-C11 21° | 0.00 |
| 2 | C1-C2-O3-C4 125°; C2-O3-C4-C5 -25°; C6-C7-N8-H21 -51°; C1-C2-C10-C11 -31° | 1.18 |
| 3 | C1-C2-O3-C4 -125°; C2-O3-C4-C5 24°; C6-C7-N8-H21 57°; C1-C2-C10-C11 28° | 1.20 |
| 4 | C1-C2-O3-C4 126°; C2-O3-C4-C5 -25°; C6-C7-N8-H21 73°; C1-C2-C10-C11 148° | 1.29 |

**C[S@@](=O)NC(=S)NCCO**

| conformer | shape | ΔE (kcal/mol) |
| --- | --- | --- |
| 1 | C1-S2-N4-C5 177°; S2-N4-C5-S6 -145°; N4-C5-N7-C8 -179°; C5-N7-C8-C9 92°; N7-C8-C9-O10 -54°; hydrogen bond N7-H···O3 2.09 Å | 0.00 |
| 2 | C1-S2-N4-C5 91°; S2-N4-C5-S6 -17°; N4-C5-N7-C8 17°; C5-N7-C8-C9 -92°; N7-C8-C9-O10 73°; hydrogen bond N4-H···O10 1.92 Å | 0.75 |
| 3 | C1-S2-N4-C5 83°; S2-N4-C5-S6 -6°; N4-C5-N7-C8 -22°; C5-N7-C8-C9 96°; N7-C8-C9-O10 -70°; hydrogen bond N4-H···O10 1.96 Å | 0.79 |
| 4 | C1-S2-N4-C5 93°; S2-N4-C5-S6 -22°; N4-C5-N7-C8 169°; C5-N7-C8-C9 -84°; N7-C8-C9-O10 -62° | 1.19 |
| 5 | C1-S2-N4-C5 95°; S2-N4-C5-S6 -24°; N4-C5-N7-C8 171°; C5-N7-C8-C9 161°; N7-C8-C9-O10 56° | 1.27 |